Heats of reaction (calculated, gas phase, 298.15 K, ±2 kJ/mol):

reaction                                                                                  type                                                ΔH (kJ/mol)  Gibbs energy of reaction (kJ/mol)
Cc1ccc(C(C)C)o1 + nitric acid, O[N+](=O)[O-] -> Cc1cc([N+](=O)[O-])c(C(C)C)o1 + water, O  nitration of the aromatic ring with nitric acid     -121.3       -115.7
Cc1ccc(C(C)C)o1 + methane, C -> ethane, CC + CCc1ccc(C)o1                                 exchange of groups with methane                     17.7         12.8
Cc1ccc(C(C)C)o1 + nitric acid, O[N+](=O)[O-] -> Cc1oc(C(C)C)cc1[N+](=O)[O-] + water, O    nitration of the aromatic ring with nitric acid     -122.0       -117.8
Cc1ccc(C(C)C)o1 + chlorine, ClCl -> Cc1ccc(C(C)CCl)o1 + hydrogen chloride, Cl             chlorination of a saturated carbon                  -118.7       -117.4
CC(=O)C(O)O + methylamine, CN -> CN=C(C)C(O)O + water, O                                  imine formation with methylamine                    -11.3        -6.9
CC(=O)C(O)O + methanol, CO -> COC(C)(O)C(O)O                                              addition of methanol to the carbonyl group          -47.8        10.7
CC(=O)C(O)O + hydrogen cyanide, C#N -> CC(O)(C#N)C(O)O                                    addition of hydrogen cyanide to the carbonyl group  -54.9        -4.5
CC(=O)C(O)O + chlorine, ClCl -> O=C(CCl)C(O)O + hydrogen chloride, Cl                     chlorination of a saturated carbon                  -98.6        -95.6